## Isomers (calculated, gas phase, 298.15 K)

### C12H22NO4PS2 (±0.013 eV)

isomer: ΔH relative to the lowest isomer listed (eV)
CP(C)[C@@]1(S(=O)(=O)[C@H]2CNOC[C@H](C=O)C2)CCCS1: 0.279
CP(C)[C@@]1(S(=O)(=O)[C@H]2CNOC[C@@H](C=O)C2)CCCS1: 0.057
CP(C)[C@@]1(S(=O)(=O)[C@@H]2CNOC[C@H](C=O)C2)CCCS1: 0.049
CP(C)[C@@]1(S(=O)(=O)[C@@H]2CNOC[C@@H](C=O)C2)CCCS1: 0.000

### C7H12S2 (±0.008 eV)

S[C@@H]1CC[C@H]2CCS[C@@H]21: 0.368
S[C@@H]1CC[C@@H]2CCS[C@H]21: 0.352
S[C@@H]1CC[C@@H]2CCS[C@@H]21: 0.002
S[C@@H]1CC[C@H]2CCS[C@H]21: 0.000

### C4H9F3N2 (±0.018 eV)

NCC[C@@H](N)C(F)(F)F: 0.050
NC[C@@H](N)CC(F)(F)F: 0.000

### C11H12N4O3S (±0.04 eV)

O=S(=O)(N[C@@H]1CCCO1)c1ccc2nnncc2c1: 2.703
COC(=O)c1ccc(N(CC(N)=O)c2ccn[nH]2)s1: 0.622
CC(=O)Nc1cc(Oc2cc(O)ns2)c(C)nc1N: 0.000

### C6H8F3NO2 (±0.01 eV)

N#CCC[C@@H](O)[C@@H](O)C(F)(F)F: 0.057
N#CCC[C@@H](O)[C@H](O)C(F)(F)F: 0.000

### C6H9NO (±0.008 eV)

C#C/C=N\CCOC: 0.016
C#C/C=N/CCOC: 0.000

### C6H9BO4 (±0.009 eV)

O=C[C@@H](/C=C/B(O)O)[C@@H]1CO1: 0.142
O=C[C@@H](/C=C/B(O)O)[C@H]1CO1: 0.134
O=C[C@@H](/C=C\B(O)O)[C@@H]1CO1: 0.064
O=C[C@@H](/C=C\B(O)O)[C@H]1CO1: 0.000

### C12H14ClN3 (±0.03 eV)

C#C[C@@H]1CCC[C@](Cl)(Cc2cncnn2)C1: 1.686
CN(C)c1ccc2ccc(Cl)c(NN)c2c1: 0.340
CC(C)c1c(Cl)c(NN)cc2cnccc12: 0.000